Conformers (calculated, gas phase, atoms numbered as in the SMILES, hydrogens last, from a machine-learned potential, ±0.4 kJ/mol)

CCO[C@@H]1CC[C@](C#C[C@@]2(Cl)C[C@@H]2SC)([N+](=O)[O-])N1:

{"conformer": "1", "shape": "C1-C2-O3-C4 -176°; C2-O3-C4-C5 -174°; C12-C13-S14-C15 -149°; C6-C7-N16-O17 35°", "relative_energy_kj_per_mol": 0.00}
{"conformer": "2", "shape": "C1-C2-O3-C4 81°; C2-O3-C4-C5 -174°; C12-C13-S14-C15 -150°; C6-C7-N16-O17 37°", "relative_energy_kj_per_mol": 5.31}
{"conformer": "3", "shape": "C1-C2-O3-C4 -177°; C2-O3-C4-C5 -174°; C12-C13-S14-C15 78°; C6-C7-N16-O17 36°", "relative_energy_kj_per_mol": 7.54}
{"conformer": "4", "shape": "C1-C2-O3-C4 -66°; C2-O3-C4-C5 -152°; C12-C13-S14-C15 -150°; C6-C7-N16-O17 30°", "relative_energy_kj_per_mol": 8.41}
{"conformer": "5", "shape": "C1-C2-O3-C4 -65°; C2-O3-C4-C5 -152°; C12-C13-S14-C15 -150°; C6-C7-N16-O17 -149°", "relative_energy_kj_per_mol": 9.64}

CC(=O)[C@@H]1[C@@H]2CC[C@@H](Oc3ccccc3)N[C@@H]2S[C@@H]1C:

{"conformer": "1", "shape": "C1-C2-C4-C5 95°; C7-C8-O9-C10 -179°; C8-O9-C10-C11 -159°; C4 on C5 axial; O9 on C8 axial; S18 on C17 equatorial", "relative_energy_kj_per_mol": 0.00}
{"conformer": "2", "shape": "C1-C2-C4-C5 96°; C7-C8-O9-C10 -176°; C8-O9-C10-C11 18°; C4 on C5 axial; O9 on C8 axial; S18 on C17 equatorial", "relative_energy_kj_per_mol": 0.02}
{"conformer": "3", "shape": "C1-C2-C4-C5 -164°; C7-C8-O9-C10 -168°; C8-O9-C10-C11 -174°; C4 on C5 equatorial; O9 on C8 equatorial; S18 on C17 axial", "relative_energy_kj_per_mol": 2.29}
{"conformer": "4", "shape": "C1-C2-C4-C5 96°; C7-C8-O9-C10 -80°; C8-O9-C10-C11 1°; C4 on C5 axial; O9 on C8 axial; S18 on C17 equatorial", "relative_energy_kj_per_mol": 4.44}
{"conformer": "5", "shape": "C1-C2-C4-C5 -40°; C7-C8-O9-C10 -168°; C8-O9-C10-C11 7°; C4 on C5 equatorial; O9 on C8 equatorial; S18 on C17 axial", "relative_energy_kj_per_mol": 6.43}

CC(=O)[C@@H]1[C@@H]2CC[C@H](Oc3ccccc3)N[C@@H]2S[C@H]1C:

{"conformer": "1", "shape": "C1-C2-C4-C5 -64°; C7-C8-O9-C10 177°; C8-O9-C10-C11 161°; C4 on C5 equatorial; O9 on C8 axial; S18 on C17 axial", "relative_energy_kj_per_mol": 0.00}
{"conformer": "2", "shape": "C1-C2-C4-C5 102°; C7-C8-O9-C10 177°; C8-O9-C10-C11 -19°; C4 on C5 equatorial; O9 on C8 axial; S18 on C17 axial", "relative_energy_kj_per_mol": 6.79}
{"conformer": "3", "shape": "C1-C2-C4-C5 102°; C7-C8-O9-C10 78°; C8-O9-C10-C11 2°; C4 on C5 equatorial; O9 on C8 axial; S18 on C17 axial", "relative_energy_kj_per_mol": 13.72}
{"conformer": "4", "shape": "C1-C2-C4-C5 101°; C7-C8-O9-C10 75°; C8-O9-C10-C11 69°; C4 on C5 equatorial; O9 on C8 axial; S18 on C17 axial", "relative_energy_kj_per_mol": 19.54}

CC(=O)O/C=N/OC(=O)Cc1ccco1:

{"conformer": "1", "shape": "C1-C2-O4-C5 179°; C2-O4-C5-N6 -178°; C5-N6-O7-C8 174°; N6-O7-C8-O9 -2°; O7-C8-C10-C11 35°", "relative_energy_kj_per_mol": 0.00}
{"conformer": "2", "shape": "C1-C2-O4-C5 179°; C2-O4-C5-N6 178°; C5-N6-O7-C8 -178°; N6-O7-C8-O9 -3°; O7-C8-C10-C11 -68°", "relative_energy_kj_per_mol": 1.00}
{"conformer": "3", "shape": "C1-C2-O4-C5 -179°; C2-O4-C5-N6 179°; C5-N6-O7-C8 176°; N6-O7-C8-O9 2°; O7-C8-C10-C11 63°", "relative_energy_kj_per_mol": 1.03}
{"conformer": "4", "shape": "C1-C2-O4-C5 -179°; C2-O4-C5-N6 -177°; C5-N6-O7-C8 -176°; N6-O7-C8-O9 4°; O7-C8-C10-C11 79°", "relative_energy_kj_per_mol": 1.13}
{"conformer": "5", "shape": "C1-C2-O4-C5 -179°; C2-O4-C5-N6 -178°; C5-N6-O7-C8 -171°; N6-O7-C8-O9 -173°; O7-C8-C10-C11 72°", "relative_energy_kj_per_mol": 2.23}

C#Cc1ccc(NS(=O)(=O)c2nnnn2C(C)=O)cc1:

{"conformer": "1", "shape": "C5-C6-N7-S8 -53°; C6-N7-S8-O9 57°; N7-S8-C11-N12 123°; N14-N15-C16-C17 12°; hydrogen bond N7-H···O18 2.14 Å", "relative_energy_kj_per_mol": 0.00}
{"conformer": "2", "shape": "C5-C6-N7-S8 131°; C6-N7-S8-O9 59°; N7-S8-C11-N12 123°; N14-N15-C16-C17 12°; hydrogen bond N7-H···O18 2.16 Å", "relative_energy_kj_per_mol": 0.03}
{"conformer": "3", "shape": "C5-C6-N7-S8 121°; C6-N7-S8-O9 178°; N7-S8-C11-N12 -10°; N14-N15-C16-C17 9°", "relative_energy_kj_per_mol": 3.47}
{"conformer": "4", "shape": "C5-C6-N7-S8 103°; C6-N7-S8-O9 53°; N7-S8-C11-N12 -82°; N14-N15-C16-C17 -32°", "relative_energy_kj_per_mol": 17.94}

C#CC[C@@](O)(OC)C(=O)O:

{"conformer": "1", "shape": "C2-C3-C4-O5 -175°; C3-C4-O5-H14 -127°; C3-C4-O6-C7 -175°; C3-C4-C8-O9 119°; C4-C8-O10-H18 5°; hydrogen bond O5-H···O9 1.98 Å", "relative_energy_kj_per_mol": 0.00}
{"conformer": "2", "shape": "C2-C3-C4-O5 -171°; C3-C4-O5-H14 -133°; C3-C4-O6-C7 -61°; C3-C4-C8-O9 115°; C4-C8-O10-H18 -1°; hydrogen bond O5-H···O9 2.02 Å", "relative_energy_kj_per_mol": 3.89}
{"conformer": "3", "shape": "C2-C3-C4-O5 66°; C3-C4-O5-H14 -113°; C3-C4-O6-C7 -171°; C3-C4-C8-O9 108°; C4-C8-O10-H18 -9°; hydrogen bond O5-H···O9 2.05 Å; hydrogen bond O10-H···O6 2.19 Å", "relative_energy_kj_per_mol": 6.90}
{"conformer": "4", "shape": "C2-C3-C4-O5 -175°; C3-C4-O5-H14 -117°; C3-C4-O6-C7 -177°; C3-C4-C8-O9 108°; C4-C8-O10-H18 178°; hydrogen bond O5-H···O9 2.01 Å", "relative_energy_kj_per_mol": 10.99}
{"conformer": "5", "shape": "C2-C3-C4-O5 -45°; C3-C4-O5-H14 -150°; C3-C4-O6-C7 -64°; C3-C4-C8-O9 135°; C4-C8-O10-H18 -177°; hydrogen bond O5-H···O9 2.14 Å", "relative_energy_kj_per_mol": 13.46}